**Enthalpies of homolysis, computed (isolated molecules, 298.15 K, some bonds left out, from a machine-learned potential, ±0.5 kcal/mol)**

**CS(=O)COC(F)(F)F**

bond	radicals formed	enthalpy of homolysis (kcal/mol)
C-S	[CH3] (methyl radical) + O=[S]COC(F)(F)F	55.9
C-S	C[S]=O + [CH2]OC(F)(F)F	49.8
C-O	[CH2]S(C)=O + [O]C(F)(F)F	93.4
C-F	CS(=O)CO[C](F)F + [F] (fluorine atom)	127.5
C-H	[CH2]S(=O)COC(F)(F)F + [H] (hydrogen atom)	102.0
C-H	CS(=O)[CH]OC(F)(F)F + [H] (hydrogen atom)	99.3

**CS(=O)COc1ccccc1**

bond	radicals formed	enthalpy of homolysis (kcal/mol)
C-S	[CH3] (methyl radical) + O=[S]COc1ccccc1	55.5
C-S	C[S]=O + [CH2]Oc1ccccc1	49.4
C-O	[CH2]S(C)=O + [O]c1ccccc1 (phenoxy radical)	64.0
C-H	[CH2]S(=O)COc1ccccc1 + [H] (hydrogen atom)	101.7
C-H	CS(=O)[CH]Oc1ccccc1 + [H] (hydrogen atom)	96.4
C-H	CS(=O)COc1[c]cccc1 + [H] (hydrogen atom)	112.7
C-H	CS(=O)COc1c[c]ccc1 + [H] (hydrogen atom)	112.7
C-H	CS(=O)COc1cc[c]cc1 + [H] (hydrogen atom)	113.5

**CS(=O)CS(C)(=O)=O**

bond	radicals formed	enthalpy of homolysis (kcal/mol)
C-S	[CH3] (methyl radical) + CS(=O)(=O)C[S]=O	55.2
C-S	C[S]=O + [CH2]S(C)(=O)=O	54.6
C-S	[CH2]S(C)=O + C[S](=O)=O	69.4
C-S	CS(=O)C[S](=O)=O + [CH3] (methyl radical)	74.2
C-H	[CH2]S(=O)CS(C)(=O)=O + [H] (hydrogen atom)	102.2
C-H	CS(=O)[CH]S(C)(=O)=O + [H] (hydrogen atom)	100.3
C-H	[CH2]S(=O)(=O)CS(C)=O + [H] (hydrogen atom)	104.5